## Conformers (computed, gas phase, atoms numbered as in the SMILES, hydrogens last, ±0.4 kJ/mol)

### C=CO[C@@H](/C=C/[SiH3])Oc1ccccc1

{"conformer": "1", "shape": "C1-C2-O3-C4 175°; C2-O3-C4-C5 -62°; O3-C4-C5-C6 134°; O3-C4-O8-C9 73°; C4-O8-C9-C10 -14°", "energy_above_the_lowest_kj_per_mol": 0.00}
{"conformer": "2", "shape": "C1-C2-O3-C4 178°; C2-O3-C4-C5 -67°; O3-C4-C5-C6 -18°; O3-C4-O8-C9 73°; C4-O8-C9-C10 166°", "energy_above_the_lowest_kj_per_mol": 0.52}
{"conformer": "3", "shape": "C1-C2-O3-C4 5°; C2-O3-C4-C5 164°; O3-C4-C5-C6 127°; O3-C4-O8-C9 143°; C4-O8-C9-C10 28°", "energy_above_the_lowest_kj_per_mol": 1.52}
{"conformer": "4", "shape": "C1-C2-O3-C4 5°; C2-O3-C4-C5 167°; O3-C4-C5-C6 -118°; O3-C4-O8-C9 145°; C4-O8-C9-C10 24°", "energy_above_the_lowest_kj_per_mol": 4.31}

### C=CO[C@@H](/C=C\[SiH3])Oc1ccccc1

{"conformer": "1", "shape": "C1-C2-O3-C4 -178°; C2-O3-C4-C5 -61°; O3-C4-C5-C6 141°; O3-C4-O8-C9 73°; C4-O8-C9-C10 -12°", "energy_above_the_lowest_kj_per_mol": 0.00}
{"conformer": "2", "shape": "C1-C2-O3-C4 11°; C2-O3-C4-C5 162°; O3-C4-C5-C6 -19°; O3-C4-O8-C9 -71°; C4-O8-C9-C10 24°", "energy_above_the_lowest_kj_per_mol": 2.40}
{"conformer": "3", "shape": "C1-C2-O3-C4 176°; C2-O3-C4-C5 -65°; O3-C4-C5-C6 -43°; O3-C4-O8-C9 71°; C4-O8-C9-C10 -10°", "energy_above_the_lowest_kj_per_mol": 3.25}
{"conformer": "4", "shape": "C1-C2-O3-C4 -5°; C2-O3-C4-C5 84°; O3-C4-C5-C6 151°; O3-C4-O8-C9 78°; C4-O8-C9-C10 -9°", "energy_above_the_lowest_kj_per_mol": 3.45}
{"conformer": "5", "shape": "C1-C2-O3-C4 5°; C2-O3-C4-C5 164°; O3-C4-C5-C6 107°; O3-C4-O8-C9 140°; C4-O8-C9-C10 -150°", "energy_above_the_lowest_kj_per_mol": 4.96}

### C=CO[C@@H](/C=C/[SiH3])c1ccc(OC)cc1

{"conformer": "1", "shape": "C1-C2-O3-C4 2°; C2-O3-C4-C5 165°; O3-C4-C5-C6 2°; O3-C4-C8-C9 141°; C10-C11-O12-C13 0°", "energy_above_the_lowest_kj_per_mol": 0.00}
{"conformer": "2", "shape": "C1-C2-O3-C4 3°; C2-O3-C4-C5 166°; O3-C4-C5-C6 2°; O3-C4-C8-C9 143°; C10-C11-O12-C13 -180°", "energy_above_the_lowest_kj_per_mol": 0.15}
{"conformer": "3", "shape": "C1-C2-O3-C4 3°; C2-O3-C4-C5 161°; O3-C4-C5-C6 133°; O3-C4-C8-C9 146°; C10-C11-O12-C13 -179°", "energy_above_the_lowest_kj_per_mol": 0.18}
{"conformer": "4", "shape": "C1-C2-O3-C4 -6°; C2-O3-C4-C5 81°; O3-C4-C5-C6 7°; O3-C4-C8-C9 -62°; C10-C11-O12-C13 -180°", "energy_above_the_lowest_kj_per_mol": 2.45}
{"conformer": "5", "shape": "C1-C2-O3-C4 -6°; C2-O3-C4-C5 81°; O3-C4-C5-C6 7°; O3-C4-C8-C9 -68°; C10-C11-O12-C13 2°", "energy_above_the_lowest_kj_per_mol": 2.79}

### C=CO[C@@H](/C=C\[SiH3])c1ccc(OC)cc1

{"conformer": "1", "shape": "C1-C2-O3-C4 3°; C2-O3-C4-C5 164°; O3-C4-C5-C6 3°; O3-C4-C8-C9 -43°; C10-C11-O12-C13 -180°", "energy_above_the_lowest_kj_per_mol": 0.00}
{"conformer": "2", "shape": "C1-C2-O3-C4 3°; C2-O3-C4-C5 165°; O3-C4-C5-C6 -126°; O3-C4-C8-C9 149°; C10-C11-O12-C13 180°", "energy_above_the_lowest_kj_per_mol": 5.79}
{"conformer": "3", "shape": "C1-C2-O3-C4 3°; C2-O3-C4-C5 165°; O3-C4-C5-C6 -124°; O3-C4-C8-C9 -32°; C10-C11-O12-C13 -179°", "energy_above_the_lowest_kj_per_mol": 5.91}
{"conformer": "4", "shape": "C1-C2-O3-C4 0°; C2-O3-C4-C5 76°; O3-C4-C5-C6 -144°; O3-C4-C8-C9 -45°; C10-C11-O12-C13 179°", "energy_above_the_lowest_kj_per_mol": 6.36}
{"conformer": "5", "shape": "C1-C2-O3-C4 1°; C2-O3-C4-C5 75°; O3-C4-C5-C6 -145°; O3-C4-C8-C9 143°; C10-C11-O12-C13 179°", "energy_above_the_lowest_kj_per_mol": 6.51}

### C=CO[C@@H](/C=C/[SiH3])c1ccco1

{"conformer": "1", "shape": "C1-C2-O3-C4 2°; C2-O3-C4-C5 166°; O3-C4-C5-C6 -1°; O3-C4-C8-C9 -46°", "energy_above_the_lowest_kj_per_mol": 0.00}
{"conformer": "2", "shape": "C1-C2-O3-C4 1°; C2-O3-C4-C5 162°; O3-C4-C5-C6 137°; O3-C4-C8-C9 135°", "energy_above_the_lowest_kj_per_mol": 2.30}
{"conformer": "3", "shape": "C1-C2-O3-C4 -1°; C2-O3-C4-C5 77°; O3-C4-C5-C6 -134°; O3-C4-C8-C9 110°", "energy_above_the_lowest_kj_per_mol": 2.67}
{"conformer": "4", "shape": "C1-C2-O3-C4 0°; C2-O3-C4-C5 164°; O3-C4-C5-C6 -128°; O3-C4-C8-C9 126°", "energy_above_the_lowest_kj_per_mol": 2.86}
{"conformer": "5", "shape": "C1-C2-O3-C4 163°; C2-O3-C4-C5 169°; O3-C4-C5-C6 -1°; O3-C4-C8-C9 110°", "energy_above_the_lowest_kj_per_mol": 5.29}

### C=CO[C@@H](/C=C\[SiH3])c1ccco1

{"conformer": "1", "shape": "C1-C2-O3-C4 -7°; C2-O3-C4-C5 81°; O3-C4-C5-C6 27°; O3-C4-C8-C9 -106°", "energy_above_the_lowest_kj_per_mol": 0.00}
{"conformer": "2", "shape": "C1-C2-O3-C4 4°; C2-O3-C4-C5 163°; O3-C4-C5-C6 -148°; O3-C4-C8-C9 -23°", "energy_above_the_lowest_kj_per_mol": 2.71}
{"conformer": "3", "shape": "C1-C2-O3-C4 179°; C2-O3-C4-C5 168°; O3-C4-C5-C6 -2°; O3-C4-C8-C9 113°", "energy_above_the_lowest_kj_per_mol": 5.28}
{"conformer": "4", "shape": "C1-C2-O3-C4 -1°; C2-O3-C4-C5 75°; O3-C4-C5-C6 -142°; O3-C4-C8-C9 112°", "energy_above_the_lowest_kj_per_mol": 5.82}